Conformers, calculated (gas phase, atoms numbered as in the SMILES, hydrogens last, ±0.1 kcal/mol)

**CC(C)(C)c1ccc(-c2ccccc2)[nH]1**

conformer	shape	energy above the lowest (kcal/mol)
1	C1-C2-C5-C6 -125°; C7-C8-C9-C10 -25°	0.00
2	C1-C2-C5-C6 -178°; C7-C8-C9-C10 24°	0.81

**Nc1ccc(N[C@H](C(=O)O)C(F)(F)F)cc1**

conformer	shape	energy above the lowest (kcal/mol)
1	H17-N1-C2-C3 29°; C4-C5-N6-C7 -70°; C5-N6-C7-C8 -76°; N6-C7-C8-O9 -28°; C7-C8-O10-H23 179°	0.00
2	H17-N1-C2-C3 27°; C4-C5-N6-C7 26°; C5-N6-C7-C8 -86°; N6-C7-C8-O9 159°; C7-C8-O10-H23 4°	0.79
3	H17-N1-C2-C3 -28°; C4-C5-N6-C7 -152°; C5-N6-C7-C8 -169°; N6-C7-C8-O9 -37°; C7-C8-O10-H23 178°	1.54
4	H17-N1-C2-C3 -28°; C4-C5-N6-C7 61°; C5-N6-C7-C8 -139°; N6-C7-C8-O9 -170°; C7-C8-O10-H23 -3°	1.58
5	H17-N1-C2-C3 -155°; C4-C5-N6-C7 -48°; C5-N6-C7-C8 -112°; N6-C7-C8-O9 150°; C7-C8-O10-H23 -179°	2.07

**CC(=O)C[C@H](N)CC1CC1**

conformer	shape	energy above the lowest (kcal/mol)
1	C1-C2-C4-C5 179°; C2-C4-C5-N6 -65°; C4-C5-N6-H17 70°; C4-C5-C7-C8 -176°; C5-C7-C8-C9 -90°	0.00
2	C1-C2-C4-C5 178°; C2-C4-C5-N6 -65°; C4-C5-N6-H17 -177°; C4-C5-C7-C8 -178°; C5-C7-C8-C9 77°; hydrogen bond N6-H···O3 2.29 Å	0.47
3	C1-C2-C4-C5 172°; C2-C4-C5-N6 -62°; C4-C5-N6-H17 70°; C4-C5-C7-C8 -64°; C5-C7-C8-C9 -149°	0.72
4	C1-C2-C4-C5 -176°; C2-C4-C5-N6 -163°; C4-C5-N6-H17 174°; C4-C5-C7-C8 -174°; C5-C7-C8-C9 79°	1.91
5	C1-C2-C4-C5 -50°; C2-C4-C5-N6 -51°; C4-C5-N6-H17 -176°; C4-C5-C7-C8 -63°; C5-C7-C8-C9 -77°	2.10

**NCc1cccc(C(N)=O)c1O**

conformer	shape	energy above the lowest (kcal/mol)
1	H13-N1-C2-C3 55°; N1-C2-C3-C4 -111°; C6-C7-C8-N9 7°; C7-C8-N9-H20 15°; C7-C11-O12-H22 -4°; hydrogen bond O12-H···O10 1.66 Å	0.00
2	H13-N1-C2-C3 67°; N1-C2-C3-C4 -134°; C6-C7-C8-N9 179°; C7-C8-N9-H20 -1°; C7-C11-O12-H22 159°; hydrogen bond O12-H···N1 1.78 Å	0.02

**N#CC[C@H]1CC[C@H](Cc2ccccc2)C1**

conformer	shape	energy above the lowest (kcal/mol)
1	C2-C3-C4-C5 -64°; C6-C7-C8-C9 62°; C7-C8-C9-C10 76°	0.00
2	C2-C3-C4-C5 -63°; C6-C7-C8-C9 -179°; C7-C8-C9-C10 -72°	0.15
3	C2-C3-C4-C5 -63°; C6-C7-C8-C9 -60°; C7-C8-C9-C10 -93°	0.55
4	C2-C3-C4-C5 60°; C6-C7-C8-C9 178°; C7-C8-C9-C10 103°	0.60
5	C2-C3-C4-C5 179°; C6-C7-C8-C9 63°; C7-C8-C9-C10 -100°	0.65

**N#CC[C@H]1CC[C@@H](Cc2ccccc2)C1**

conformer	shape	energy above the lowest (kcal/mol)
1	C2-C3-C4-C5 -179°; C6-C7-C8-C9 61°; C7-C8-C9-C10 -90°	0.00
2	C2-C3-C4-C5 -60°; C6-C7-C8-C9 -179°; C7-C8-C9-C10 78°	0.18
3	C2-C3-C4-C5 -60°; C6-C7-C8-C9 -64°; C7-C8-C9-C10 -78°	0.41
4	C2-C3-C4-C5 62°; C6-C7-C8-C9 180°; C7-C8-C9-C10 74°	0.65
5	C2-C3-C4-C5 179°; C6-C7-C8-C9 -64°; C7-C8-C9-C10 -78°	0.73